# Conformers, calculated (isolated molecules, atoms numbered as in the SMILES, hydrogens last, ±0.1 kcal/mol)

## CC(=O)Nc1cccc(NC(=O)COC(C)=O)c1

| conformer | shape | ΔE (kcal/mol) |
| --- | --- | --- |
| 1 | C1-C2-N4-C5 -179°; C2-N4-C5-C6 -1°; C8-C9-N10-C11 180°; C9-N10-C11-O12 0°; N10-C11-C13-O14 -1° | 0.00 |
| 2 | C1-C2-N4-C5 -178°; C2-N4-C5-C6 -177°; C8-C9-N10-C11 8°; C9-N10-C11-O12 -4°; N10-C11-C13-O14 -65°; hydrogen bond N10-H···O17 2.00 Å | 0.47 |
| 3 | C1-C2-N4-C5 -176°; C2-N4-C5-C6 -5°; C8-C9-N10-C11 -178°; C9-N10-C11-O12 1°; N10-C11-C13-O14 8° | 0.66 |
| 4 | C1-C2-N4-C5 177°; C2-N4-C5-C6 -1°; C8-C9-N10-C11 -1°; C9-N10-C11-O12 3°; N10-C11-C13-O14 69°; hydrogen bond N10-H···O17 1.98 Å | 1.28 |
| 5 | C1-C2-N4-C5 -178°; C2-N4-C5-C6 -2°; C8-C9-N10-C11 0°; C9-N10-C11-O12 0°; N10-C11-C13-O14 1° | 1.86 |

## CC(C)CN(C=O)Cc1ccc(C(F)(F)F)cc1

| conformer | shape | ΔE (kcal/mol) |
| --- | --- | --- |
| 1 | C1-C2-C4-N5 177°; C2-C4-N5-C6 105°; C4-N5-C6-O7 -177°; C4-N5-C8-C9 85°; N5-C8-C9-C10 58° | 0.00 |
| 2 | C1-C2-C4-N5 177°; C2-C4-N5-C6 106°; C4-N5-C6-O7 -177°; C4-N5-C8-C9 86°; N5-C8-C9-C10 61° | 0.01 |
| 3 | C1-C2-C4-N5 177°; C2-C4-N5-C6 115°; C4-N5-C6-O7 174°; C4-N5-C8-C9 -72°; N5-C8-C9-C10 109° | 0.28 |
| 4 | C1-C2-C4-N5 56°; C2-C4-N5-C6 -119°; C4-N5-C6-O7 -179°; C4-N5-C8-C9 59°; N5-C8-C9-C10 56° | 0.34 |
| 5 | C1-C2-C4-N5 59°; C2-C4-N5-C6 -109°; C4-N5-C6-O7 0°; C4-N5-C8-C9 63°; N5-C8-C9-C10 45° | 1.03 |

## C#C[C@@H]1C[C@H](O)CO1

| conformer | shape | ΔE (kcal/mol) |
| --- | --- | --- |
| 1 | C4-C5-O6-H14 -55° | 0.00 |
| 2 | C4-C5-O6-H14 179° | 2.32 |

## CSc1ccc2nc(C)[nH]c2c1

| conformer | shape | ΔE (kcal/mol) |
| --- | --- | --- |
| 1 | C1-S2-C3-C4 72° | 0.00 |
| 2 | C1-S2-C3-C4 65° | 0.02 |

## C#CC(=C)CO/C=C\c1ccc(N)cc1

| conformer | shape | ΔE (kcal/mol) |
| --- | --- | --- |
| 1 | C2-C3-C5-O6 -177°; C3-C5-O6-C7 81°; C5-O6-C7-C8 -160°; C7-C8-C9-C10 175°; C11-C12-N13-H25 157° | 0.00 |
| 2 | C2-C3-C5-O6 179°; C3-C5-O6-C7 -81°; C5-O6-C7-C8 169°; C7-C8-C9-C10 0°; C11-C12-N13-H25 27° | 0.05 |
| 3 | C2-C3-C5-O6 -177°; C3-C5-O6-C7 -171°; C5-O6-C7-C8 -174°; C7-C8-C9-C10 -173°; C11-C12-N13-H25 -26° | 1.03 |
| 4 | C2-C3-C5-O6 178°; C3-C5-O6-C7 179°; C5-O6-C7-C8 -178°; C7-C8-C9-C10 175°; C11-C12-N13-H25 -156° | 1.13 |
| 5 | C2-C3-C5-O6 56°; C3-C5-O6-C7 69°; C5-O6-C7-C8 -173°; C7-C8-C9-C10 1°; C11-C12-N13-H25 156° | 1.48 |

## CCCC(=O)/C=C(/O)CC(C)=O

| conformer | shape | ΔE (kcal/mol) |
| --- | --- | --- |
| 1 | C1-C2-C3-C4 72°; C2-C3-C4-O5 11°; C3-C4-C6-C7 179°; C6-C7-O8-H21 164°; C6-C7-C9-C10 -142°; hydrogen bond O8-H···O12 1.78 Å | 0.00 |
| 2 | C1-C2-C3-C4 179°; C2-C3-C4-O5 -1°; C3-C4-C6-C7 -178°; C6-C7-O8-H21 -174°; C6-C7-C9-C10 165°; hydrogen bond O8-H···O12 1.71 Å | 0.06 |
| 3 | C1-C2-C3-C4 71°; C2-C3-C4-O5 14°; C3-C4-C6-C7 180°; C6-C7-O8-H21 175°; C6-C7-C9-C10 -172°; hydrogen bond O8-H···O12 1.70 Å | 0.09 |
| 4 | C1-C2-C3-C4 178°; C2-C3-C4-O5 -99°; C3-C4-C6-C7 -179°; C6-C7-O8-H21 177°; C6-C7-C9-C10 -171°; hydrogen bond O8-H···O12 1.71 Å | 0.59 |